Bond dissociation enthalpies, calculated (isolated molecules, 298.15 K, machine-learned potential, ±0.5 kcal/mol)

**C=CCC(C)[N+](=O)[O-]**

{"bond": "C-C", "radicals_formed": "[CH]=C (vinyl radical) + [CH2]C(C)[N+](=O)[O-]", "bond_dissociation_enthalpy_kcal_per_mol": 102.0}
{"bond": "C-C", "radicals_formed": "[CH2]C=C (allyl radical) + C[CH][N+](=O)[O-]", "bond_dissociation_enthalpy_kcal_per_mol": 72.4}
{"bond": "C-C", "radicals_formed": "C=CC[CH][N+](=O)[O-] + [CH3] (methyl radical)", "bond_dissociation_enthalpy_kcal_per_mol": 88.6}
{"bond": "C-H", "radicals_formed": "[CH]=CCC(C)[N+](=O)[O-] + [H] (hydrogen atom)", "bond_dissociation_enthalpy_kcal_per_mol": 111.8}
{"bond": "C-H", "radicals_formed": "C=[C]CC(C)[N+](=O)[O-] + [H] (hydrogen atom)", "bond_dissociation_enthalpy_kcal_per_mol": 108.6}
{"bond": "C-H", "radicals_formed": "C=C[CH]C(C)[N+](=O)[O-] + [H] (hydrogen atom)", "bond_dissociation_enthalpy_kcal_per_mol": 87.0}
{"bond": "C-H", "radicals_formed": "C=CC[C](C)[N+](=O)[O-] + [H] (hydrogen atom)", "bond_dissociation_enthalpy_kcal_per_mol": 93.9}
{"bond": "C-H", "radicals_formed": "[CH2]C(CC=C)[N+](=O)[O-] + [H] (hydrogen atom)", "bond_dissociation_enthalpy_kcal_per_mol": 103.1}
{"bond": "C-N", "radicals_formed": "C=CC[CH]C + O=[N+][O-]", "bond_dissociation_enthalpy_kcal_per_mol": 63.2}

**CC(=O)C(C)CBr**

{"bond": "C-C", "radicals_formed": "[CH3] (methyl radical) + CC([C]=O)CBr", "bond_dissociation_enthalpy_kcal_per_mol": 84.9}
{"bond": "C-C", "radicals_formed": "C[C]=O (acetyl radical) + C[CH]CBr", "bond_dissociation_enthalpy_kcal_per_mol": 78.3}
{"bond": "C-C", "radicals_formed": "CC(=O)[CH]CBr + [CH3] (methyl radical)", "bond_dissociation_enthalpy_kcal_per_mol": 80.9}
{"bond": "C-C", "radicals_formed": "C[CH]C(C)=O + [CH2]Br", "bond_dissociation_enthalpy_kcal_per_mol": 80.1}
{"bond": "C-Br", "radicals_formed": "[CH2]C(C)C(C)=O + [Br] (bromine atom)", "bond_dissociation_enthalpy_kcal_per_mol": 72.0}
{"bond": "C-H", "radicals_formed": "[CH2]C(=O)C(C)CBr + [H] (hydrogen atom)", "bond_dissociation_enthalpy_kcal_per_mol": 96.1}
{"bond": "C-H", "radicals_formed": "C[C](CBr)C(C)=O + [H] (hydrogen atom)", "bond_dissociation_enthalpy_kcal_per_mol": 87.9}
{"bond": "C-H", "radicals_formed": "[CH2]C(CBr)C(C)=O + [H] (hydrogen atom)", "bond_dissociation_enthalpy_kcal_per_mol": 101.5}
{"bond": "C-H", "radicals_formed": "CC(=O)C(C)[CH]Br + [H] (hydrogen atom)", "bond_dissociation_enthalpy_kcal_per_mol": 99.2}

**CC(=O)C(C)CC(C)C**

{"bond": "C-C", "radicals_formed": "[CH3] (methyl radical) + CC(C)CC(C)[C]=O", "bond_dissociation_enthalpy_kcal_per_mol": 83.7}
{"bond": "C-C", "radicals_formed": "C[C]=O (acetyl radical) + C[CH]CC(C)C", "bond_dissociation_enthalpy_kcal_per_mol": 81.4}
{"bond": "C-C", "radicals_formed": "CC(=O)[CH]CC(C)C + [CH3] (methyl radical)", "bond_dissociation_enthalpy_kcal_per_mol": 79.9}
{"bond": "C-C", "radicals_formed": "C[CH]C(C)=O + [CH2]C(C)C", "bond_dissociation_enthalpy_kcal_per_mol": 79.4}
{"bond": "C-C", "radicals_formed": "[CH2]C(C)C(C)=O + C[CH]C (isopropyl radical)", "bond_dissociation_enthalpy_kcal_per_mol": 88.2}
{"bond": "C-C", "radicals_formed": "C[CH]CC(C)C(C)=O + [CH3] (methyl radical)", "bond_dissociation_enthalpy_kcal_per_mol": 88.2}
{"bond": "C-H", "radicals_formed": "[CH2]C(=O)C(C)CC(C)C + [H] (hydrogen atom)", "bond_dissociation_enthalpy_kcal_per_mol": 96.0}
{"bond": "C-H", "radicals_formed": "C[C](CC(C)C)C(C)=O + [H] (hydrogen atom)", "bond_dissociation_enthalpy_kcal_per_mol": 87.8}
{"bond": "C-H", "radicals_formed": "[CH2]C(CC(C)C)C(C)=O + [H] (hydrogen atom)", "bond_dissociation_enthalpy_kcal_per_mol": 101.3}
{"bond": "C-H", "radicals_formed": "CC(=O)C(C)[CH]C(C)C + [H] (hydrogen atom)", "bond_dissociation_enthalpy_kcal_per_mol": 99.0}
{"bond": "C-H", "radicals_formed": "C[C](C)CC(C)C(C)=O + [H] (hydrogen atom)", "bond_dissociation_enthalpy_kcal_per_mol": 96.5}
{"bond": "C-H", "radicals_formed": "[CH2]C(C)CC(C)C(C)=O + [H] (hydrogen atom)", "bond_dissociation_enthalpy_kcal_per_mol": 101.5}

**CC(=O)C(C)CC1CC1**

{"bond": "C-C", "radicals_formed": "[CH3] (methyl radical) + CC([C]=O)CC1CC1", "bond_dissociation_enthalpy_kcal_per_mol": 84.2}
{"bond": "C-C", "radicals_formed": "C[C]=O (acetyl radical) + C[CH]CC1CC1", "bond_dissociation_enthalpy_kcal_per_mol": 82.3}
{"bond": "C-C", "radicals_formed": "CC(=O)[CH]CC1CC1 + [CH3] (methyl radical)", "bond_dissociation_enthalpy_kcal_per_mol": 81.4}
{"bond": "C-C", "radicals_formed": "C[CH]C(C)=O + [CH2]C1CC1", "bond_dissociation_enthalpy_kcal_per_mol": 77.4}
{"bond": "C-C", "radicals_formed": "[CH2]C(C)C(C)=O + [CH]1CC1", "bond_dissociation_enthalpy_kcal_per_mol": 99.7}
{"bond": "C-H", "radicals_formed": "[CH2]C(=O)C(C)CC1CC1 + [H] (hydrogen atom)", "bond_dissociation_enthalpy_kcal_per_mol": 96.1}
{"bond": "C-H", "radicals_formed": "C[C](CC1CC1)C(C)=O + [H] (hydrogen atom)", "bond_dissociation_enthalpy_kcal_per_mol": 89.3}
{"bond": "C-H", "radicals_formed": "[CH2]C(CC1CC1)C(C)=O + [H] (hydrogen atom)", "bond_dissociation_enthalpy_kcal_per_mol": 101.5}
{"bond": "C-H", "radicals_formed": "CC(=O)C(C)[CH]C1CC1 + [H] (hydrogen atom)", "bond_dissociation_enthalpy_kcal_per_mol": 97.0}
{"bond": "C-H", "radicals_formed": "CC(=O)C(C)C[C]1CC1 + [H] (hydrogen atom)", "bond_dissociation_enthalpy_kcal_per_mol": 106.0}
{"bond": "C-H", "radicals_formed": "CC(=O)C(C)CC1[CH]C1 + [H] (hydrogen atom)", "bond_dissociation_enthalpy_kcal_per_mol": 108.8}

**CC(=O)C(C)CCN**

{"bond": "C-C", "radicals_formed": "[CH3] (methyl radical) + CC([C]=O)CCN", "bond_dissociation_enthalpy_kcal_per_mol": 85.5}
{"bond": "C-C", "radicals_formed": "C[C]=O (acetyl radical) + C[CH]CCN", "bond_dissociation_enthalpy_kcal_per_mol": 83.4}
{"bond": "C-C", "radicals_formed": "CC(=O)[CH]CCN + [CH3] (methyl radical)", "bond_dissociation_enthalpy_kcal_per_mol": 81.9}
{"bond": "C-C", "radicals_formed": "C[CH]C(C)=O + [CH2]CN", "bond_dissociation_enthalpy_kcal_per_mol": 81.6}
{"bond": "C-C", "radicals_formed": "[CH2]C(C)C(C)=O + [CH2]N", "bond_dissociation_enthalpy_kcal_per_mol": 84.7}
{"bond": "C-N", "radicals_formed": "[CH2]CC(C)C(C)=O + [NH2] (amino radical)", "bond_dissociation_enthalpy_kcal_per_mol": 87.4}
{"bond": "C-H", "radicals_formed": "[CH2]C(=O)C(C)CCN + [H] (hydrogen atom)", "bond_dissociation_enthalpy_kcal_per_mol": 97.0}
{"bond": "C-H", "radicals_formed": "C[C](CCN)C(C)=O + [H] (hydrogen atom)", "bond_dissociation_enthalpy_kcal_per_mol": 89.3}
{"bond": "C-H", "radicals_formed": "[CH2]C(CCN)C(C)=O + [H] (hydrogen atom)", "bond_dissociation_enthalpy_kcal_per_mol": 101.4}
{"bond": "C-H", "radicals_formed": "CC(=O)C(C)[CH]CN + [H] (hydrogen atom)", "bond_dissociation_enthalpy_kcal_per_mol": 100.2}
{"bond": "C-H", "radicals_formed": "CC(=O)C(C)C[CH]N + [H] (hydrogen atom)", "bond_dissociation_enthalpy_kcal_per_mol": 91.8}
{"bond": "N-H", "radicals_formed": "CC(=O)C(C)CC[NH] + [H] (hydrogen atom)", "bond_dissociation_enthalpy_kcal_per_mol": 101.2}

**CC(=O)C(C)CF**

{"bond": "C-C", "radicals_formed": "[CH3] (methyl radical) + CC([C]=O)CF", "bond_dissociation_enthalpy_kcal_per_mol": 84.7}
{"bond": "C-C", "radicals_formed": "C[C]=O (acetyl radical) + C[CH]CF", "bond_dissociation_enthalpy_kcal_per_mol": 81.6}
{"bond": "C-C", "radicals_formed": "CC(=O)[CH]CF + [CH3] (methyl radical)", "bond_dissociation_enthalpy_kcal_per_mol": 82.3}
{"bond": "C-C", "radicals_formed": "C[CH]C(C)=O + [CH2]F", "bond_dissociation_enthalpy_kcal_per_mol": 81.6}
{"bond": "C-F", "radicals_formed": "[CH2]C(C)C(C)=O + [F] (fluorine atom)", "bond_dissociation_enthalpy_kcal_per_mol": 113.1}
{"bond": "C-H", "radicals_formed": "[CH2]C(=O)C(C)CF + [H] (hydrogen atom)", "bond_dissociation_enthalpy_kcal_per_mol": 95.9}
{"bond": "C-H", "radicals_formed": "C[C](CF)C(C)=O + [H] (hydrogen atom)", "bond_dissociation_enthalpy_kcal_per_mol": 89.7}
{"bond": "C-H", "radicals_formed": "[CH2]C(CF)C(C)=O + [H] (hydrogen atom)", "bond_dissociation_enthalpy_kcal_per_mol": 101.4}
{"bond": "C-H", "radicals_formed": "CC(=O)C(C)[CH]F + [H] (hydrogen atom)", "bond_dissociation_enthalpy_kcal_per_mol": 99.9}

**CC(=O)C(C)CS**

{"bond": "C-C", "radicals_formed": "[CH3] (methyl radical) + CC([C]=O)CS", "bond_dissociation_enthalpy_kcal_per_mol": 85.2}
{"bond": "C-C", "radicals_formed": "C[C]=O (acetyl radical) + C[CH]CS", "bond_dissociation_enthalpy_kcal_per_mol": 81.5}
{"bond": "C-C", "radicals_formed": "CC(=O)[CH]CS + [CH3] (methyl radical)", "bond_dissociation_enthalpy_kcal_per_mol": 80.6}
{"bond": "C-C", "radicals_formed": "C[CH]C(C)=O + [CH2]S", "bond_dissociation_enthalpy_kcal_per_mol": 74.7}
{"bond": "C-S", "radicals_formed": "[CH2]C(C)C(C)=O + [SH] (sulfanyl radical)", "bond_dissociation_enthalpy_kcal_per_mol": 76.5}
{"bond": "C-H", "radicals_formed": "[CH2]C(=O)C(C)CS + [H] (hydrogen atom)", "bond_dissociation_enthalpy_kcal_per_mol": 96.2}
{"bond": "C-H", "radicals_formed": "C[C](CS)C(C)=O + [H] (hydrogen atom)", "bond_dissociation_enthalpy_kcal_per_mol": 88.0}
{"bond": "C-H", "radicals_formed": "[CH2]C(CS)C(C)=O + [H] (hydrogen atom)", "bond_dissociation_enthalpy_kcal_per_mol": 101.2}
{"bond": "C-H", "radicals_formed": "CC(=O)C(C)[CH]S + [H] (hydrogen atom)", "bond_dissociation_enthalpy_kcal_per_mol": 93.8}
{"bond": "S-H", "radicals_formed": "CC(=O)C(C)C[S] + [H] (hydrogen atom)", "bond_dissociation_enthalpy_kcal_per_mol": 87.8}

**CC(=O)C(C)CS(C)(=O)=O**

{"bond": "C-C", "radicals_formed": "[CH3] (methyl radical) + CC([C]=O)CS(C)(=O)=O", "bond_dissociation_enthalpy_kcal_per_mol": 87.3}
{"bond": "C-C", "radicals_formed": "C[C]=O (acetyl radical) + C[CH]CS(C)(=O)=O", "bond_dissociation_enthalpy_kcal_per_mol": 81.5}
{"bond": "C-C", "radicals_formed": "CC(=O)[CH]CS(C)(=O)=O + [CH3] (methyl radical)", "bond_dissociation_enthalpy_kcal_per_mol": 81.3}
{"bond": "C-C", "radicals_formed": "C[CH]C(C)=O + [CH2]S(C)(=O)=O", "bond_dissociation_enthalpy_kcal_per_mol": 84.6}
{"bond": "C-S", "radicals_formed": "[CH2]C(C)C(C)=O + C[S](=O)=O", "bond_dissociation_enthalpy_kcal_per_mol": 74.6}
{"bond": "C-S", "radicals_formed": "CC(=O)C(C)C[S](=O)=O + [CH3] (methyl radical)", "bond_dissociation_enthalpy_kcal_per_mol": 72.9}
{"bond": "C-H", "radicals_formed": "[CH2]C(=O)C(C)CS(C)(=O)=O + [H] (hydrogen atom)", "bond_dissociation_enthalpy_kcal_per_mol": 96.9}
{"bond": "C-H", "radicals_formed": "C[C](CS(C)(=O)=O)C(C)=O + [H] (hydrogen atom)", "bond_dissociation_enthalpy_kcal_per_mol": 87.7}
{"bond": "C-H", "radicals_formed": "[CH2]C(CS(C)(=O)=O)C(C)=O + [H] (hydrogen atom)", "bond_dissociation_enthalpy_kcal_per_mol": 101.6}
{"bond": "C-H", "radicals_formed": "CC(=O)C(C)[CH]S(C)(=O)=O + [H] (hydrogen atom)", "bond_dissociation_enthalpy_kcal_per_mol": 100.7}
{"bond": "C-H", "radicals_formed": "[CH2]S(=O)(=O)CC(C)C(C)=O + [H] (hydrogen atom)", "bond_dissociation_enthalpy_kcal_per_mol": 104.5}